## Enthalpies of isomers, computed (gas phase, 298.15 K)

### C8H10O (±0.19 kcal/mol)

isomer: relative enthalpy (kcal/mol)
- CC#C/C=C/C[C@H]1CO1: 0.7
- CC#C/C=C\C[C@H]1CO1: 0.0

### C9H12N2O (±0.2 kcal/mol)

- c1onc2c1[C@H]1CCCCN[C@@H]21: 0.0
- c1onc2c1[C@H]1CCCCN[C@H]21: 6.9

### C14H15N3O3S (±0.9 kcal/mol)

- Cc1nc(C)c(S(C)(=O)=O)cc1NC(=O)c1cccnc1: 0.0
- C#C[C@H](CN(O)c1ccc[nH]1)c1ccccc1S(N)(=O)=O: 90.1
- CCO/C(=N/c1ccccc1S(N)(=O)=O)c1ccncc1: 12.1

### C8H13NO3 (±0.2 kcal/mol)

- CC(=O)NCC(=O)/C=C/CCO: 0.0
- CC(=O)NCC(=O)/C=C\CCO: 1.3

### C5H4F3NO (±0.2 kcal/mol)

- N#C[C@H]1C[C@H]1OC(F)(F)F: 1.3
- N#C[C@H]1C[C@@H]1OC(F)(F)F: 0.0

### C14H22N2S4 (±0.3 kcal/mol)

- CSc1nscc1CN[C@H]1SC[C@H]2CCCCC[C@@H]2S1: 0.0
- CSc1nscc1CN[C@H]1SC[C@@H]2CCCCC[C@@H]2S1: 2.4
- CSc1nscc1CN[C@H]1SC[C@@H]2CCCCC[C@H]2S1: 2.6
- CSc1nscc1CN[C@H]1SC[C@H]2CCCCC[C@H]2S1: 3.7

### C7H12BF2NO3 (±0.2 kcal/mol)

- OB(O)[C@H]1[C@@H]2CCN[C@H]2O[C@@H]1C(F)F: 15.1
- OB(O)[C@H]1[C@H]2CCN[C@@H]2O[C@@H]1C(F)F: 14.9
- OB(O)[C@H]1[C@@H]2CCN[C@H]2O[C@H]1C(F)F: 15.6
- OB(O)[C@H]1[C@H]2CCN[C@H]2O[C@H]1C(F)F: 0.0

### C13H16N2O2 (±0.3 kcal/mol)

- C=C[C@H](N/C=C/c1ccc(OC)cc1)C(N)=O: 0.3
- C=C[C@H](N/C=C\c1ccc(OC)cc1)C(N)=O: 0.0